Electron affinities of radicals (computed, isolated molecules, 298.15 K, ±0.5 kcal/mol):

radical,anion,electron affinity (kcal/mol)
[NH]Nc1csnn1,[NH-]Nc1csnn1,20.5
N[N]c1csnn1,N[N-]c1csnn1,35.9
[CH2]C(=O)OCC=CCN(C)C,[CH2-]C(=O)OCC=CCN(C)C,43.4
NC[C](N)C(=O)NC[N+](=O)[O-],NC[C-](N)C(=O)NC[N+](=O)[O-],34.0
NCC(N)C(=O)[N]C[N+](=O)[O-],NCC(N)C(=O)[N-]C[N+](=O)[O-],86.0
[C]#CCC1CCC(C2CCC2)C1=O,[C-]#CCC1CCC(C2CCC2)C1=O,74.3
C#CC[C]1CCC(C2CCC2)C1=O,C#CC[C-]1CCC(C2CCC2)C1=O,44.7
C#CCC1CC[C](C2CCC2)C1=O,C#CCC1CC[C-](C2CCC2)C1=O,43.9
C1[N]CC23CCC2CCC3O1,C1[N-]CC23CCC2CCC3O1,31.1
CCCC=CC(=O)[CH]C(N)=O,CCCC=CC(=O)[CH-]C(N)=O,66.4
CCCC=CC(=O)CC([NH])=O,CCCC=CC(=O)CC([NH-])=O,73.4